## Calculated conformers (gas phase, atoms numbered as in the SMILES, hydrogens last, from a machine-learned potential, ±0.1 kcal/mol)

### CC(=O)[C@]1(O/C=N/O)C[C@@H](NC(=O)[C@@H]2C[C@@H](C#N)CCS2)C1

conformer: shape | ΔE (kcal/mol)
- 1: C1-C2-C4-O5 24°; C2-C4-O5-C6 -180°; C4-O5-C6-N7 3°; C6-N7-O8-H27 169°; C9-C10-N11-C12 -156°; C12 on C14 equatorial; C17 on C16 axial; hydrogen bond N11-H···N7 2.12 Å | 0.00
- 2: C1-C2-C4-O5 28°; C2-C4-O5-C6 70°; C4-O5-C6-N7 -5°; C6-N7-O8-H27 -178°; C9-C10-N11-C12 -150°; C12 on C14 equatorial; C17 on C16 axial | 0.46
- 3: C1-C2-C4-O5 27°; C2-C4-O5-C6 70°; C4-O5-C6-N7 -6°; C6-N7-O8-H27 -179°; C9-C10-N11-C12 -173°; C12 on C14 equatorial; C17 on C16 axial | 0.62
- 4: C1-C2-C4-O5 -173°; C2-C4-O5-C6 -179°; C4-O5-C6-N7 1°; C6-N7-O8-H27 179°; C9-C10-N11-C12 -153°; C12 on C14 axial; C17 on C16 equatorial; hydrogen bond N11-H···N7 2.14 Å | 1.88
- 5: C1-C2-C4-O5 -27°; C2-C4-O5-C6 -70°; C4-O5-C6-N7 8°; C6-N7-O8-H27 178°; C9-C10-N11-C12 55°; C12 on C14 equatorial; C17 on C16 axial | 3.29

### CC(=O)[C@]1(O/C=N/O)C[C@H](NC(=O)[C@@H]2C[C@H](C#N)CCS2)C1

- 1: C1-C2-C4-O5 30°; C2-C4-O5-C6 69°; C4-O5-C6-N7 -5°; C6-N7-O8-H27 -178°; C9-C10-N11-C12 77°; hydrogen bond N11-H···O3 2.10 Å | 0.00
- 2: C1-C2-C4-O5 23°; C2-C4-O5-C6 -177°; C4-O5-C6-N7 0°; C6-N7-O8-H27 -179°; C9-C10-N11-C12 102°; C12 on C14 equatorial; C17 on C16 equatorial; hydrogen bond N11-H···O3 2.21 Å | 1.27
- 3: C1-C2-C4-O5 -4°; C2-C4-O5-C6 180°; C4-O5-C6-N7 0°; C6-N7-O8-H27 -180°; C9-C10-N11-C12 134°; C12 on C14 equatorial; C17 on C16 equatorial; hydrogen bond N11-H···O3 2.23 Å | 1.28
- 4: C1-C2-C4-O5 23°; C2-C4-O5-C6 -177°; C4-O5-C6-N7 1°; C6-N7-O8-H27 -179°; C9-C10-N11-C12 104°; hydrogen bond N11-H···O3 2.26 Å | 4.35

### CC(=O)[C@]1(O/C=N\O)C[C@@H](NC(=O)[C@@H]2C[C@@H](C#N)CCS2)C1

- 1: C1-C2-C4-O5 32°; C2-C4-O5-C6 71°; C4-O5-C6-N7 -169°; C6-N7-O8-H27 -180°; C9-C10-N11-C12 -95°; C12 on C14 axial; C17 on C16 equatorial | 0.00
- 2: C1-C2-C4-O5 -21°; C2-C4-O5-C6 -81°; C4-O5-C6-N7 20°; C6-N7-O8-H27 179°; C9-C10-N11-C12 -148°; C12 on C14 axial; C17 on C16 equatorial | 0.12
- 3: C1-C2-C4-O5 21°; C2-C4-O5-C6 81°; C4-O5-C6-N7 -20°; C6-N7-O8-H27 -178°; C9-C10-N11-C12 -94°; C12 on C14 equatorial; C17 on C16 axial | 2.58
- 4: C1-C2-C4-O5 19°; C2-C4-O5-C6 82°; C4-O5-C6-N7 -21°; C6-N7-O8-H27 180°; C9-C10-N11-C12 -173°; C12 on C14 equatorial; C17 on C16 axial | 3.05
- 5: C1-C2-C4-O5 25°; C2-C4-O5-C6 73°; C4-O5-C6-N7 -162°; C6-N7-O8-H27 -2°; C9-C10-N11-C12 54°; C12 on C14 equatorial; C17 on C16 axial | 3.44